Tautomers (computed, isolated molecules, 298.15 K, ±0.03 eV)

tautomer A	tautomer B	ΔH (A to B) (eV)	ΔG (A to B) (eV)
C#Cc1ccc(F)cc1O	C#CC1C=CC(F)=CC1=O	1.141	1.111
C#Cc1ccc(NC(C)=O)cc1NC(C)=O	C#Cc1ccc(NC(=C)O)cc1NC(C)=O	1.056	1.086
C#Cc1ccc(NC(C)=O)cc1NC(C)=O	C#Cc1ccc(NC(C)=O)cc1N=C(C)O	0.531	0.559
C#Cc1ccc(NC(C)=O)cc1NC(C)=O	C#Cc1ccc(N=C(C)O)cc1N=C(C)O	0.977	1.023
C#Cc1ccc(NC(C)=O)cc1NC(C)=O	C#Cc1ccc(N=C(C)O)cc1NC(=C)O	1.527	1.574